A distorted molecule: calculated positions (Å) and forces (eV/Å, ±0.009); atoms in the order of the SMILES, hydrogens last

# C(=C(/C1CCC1)C1CC1)/[C@H]1CO1

Energy above the relaxed shape: 0.273 eV

atom x y z Fx Fy Fz
C1 -0.143 -0.774 1.376 -0.676 1.123 0.166
C2 0.144 -0.322 0.146 0.087 -0.121 -0.039
C3 -0.444 0.934 -0.427 0.029 -0.033 0.002
C4 -1.512 0.816 -1.547 -0.016 0.028 0.010
C5 -0.937 2.110 -2.161 -0.010 -0.003 -0.008
C6 0.372 1.830 -1.393 -0.022 0.018 0.021
C7 1.048 -1.082 -0.760 0.009 0.027 -0.006
C8 2.029 -2.096 -0.254 -0.014 0.012 -0.012
C9 2.526 -0.769 -0.757 -0.019 -0.006 0.021
C10 -1.026 -0.041 2.362 2.051 -6.104 1.419
C11 -1.773 -0.929 3.326 0.421 1.018 -0.503
O12 -0.572 -0.288 3.746 -0.493 0.455 -0.529
H13 0.273 -1.721 1.703 -0.158 0.114 0.182
H14 -0.849 1.564 0.364 -0.003 0.019 -0.011
H15 -2.557 0.799 -1.243 0.012 -0.003 -0.008
H16 -1.312 -0.044 -2.185 0.004 -0.007 -0.003
H17 -1.445 2.989 -1.770 0.000 0.000 -0.004
H18 -0.887 2.180 -3.245 0.003 0.006 0.002
H19 1.056 1.233 -1.993 0.008 -0.007 0.001
H20 0.912 2.671 -0.962 0.004 -0.010 -0.010
H21 0.636 -1.285 -1.742 0.007 -0.009 -0.009
H22 2.204 -2.966 -0.867 0.006 -0.012 -0.001
H23 2.082 -2.273 0.809 0.008 0.000 0.005
H24 2.866 -0.060 -0.016 -0.005 -0.005 -0.011
H25 3.045 -0.736 -1.702 0.014 -0.005 -0.016
H26 -1.365 0.874 2.169 -1.259 3.497 -0.594
H27 -2.684 -0.527 3.752 -0.007 -0.050 0.154
H28 -1.715 -2.008 3.258 0.022 0.059 -0.220

Bond to hydrogen, length, relaxed length, force on H away from its neighbour:
C1–H13 1.085 1.085 -0.105
C3–H14 1.089 1.089 0.004
C4–H15 1.088 1.088 -0.014
C4–H16 1.089 1.089 0.008
C5–H17 1.088 1.088 -0.001
C5–H18 1.087 1.087 -0.001
C6–H19 1.088 1.088 0.008
C6–H20 1.088 1.088 -0.010
C7–H21 1.084 1.084 0.007
C8–H22 1.079 1.079 0.011
C8–H23 1.079 1.079 0.005
C9–H24 1.080 1.080 -0.012
C9–H25 1.079 1.079 0.021
C10–H26 0.995 1.082 3.761
C11–H27 1.083 1.083 0.048
C11–H28 1.083 1.083 -0.044